Molecules relaxed and distorted: calculated positions (Å); atoms in the order of the SMILES, hydrogens last

C#C/C=C\CO[C@H](C=C)S(C)(=O)=O

Relaxed:
atom	x (Å)	y (Å)	z (Å)
C1	-3.604	-0.997	0.386
C2	-3.228	0.010	-0.166
C3	-2.750	1.202	-0.785
C4	-1.597	1.270	-1.469
C5	-0.677	0.111	-1.671
O6	0.548	0.308	-0.944
C7	0.411	0.170	0.438
C8	1.306	1.105	1.185
C9	2.088	2.002	0.588
S10	0.774	-1.550	0.905
C11	2.435	-1.777	0.354
O12	0.741	-1.621	2.339
O13	-0.075	-2.405	0.125
H14	-3.920	-1.889	0.866
H15	-3.360	2.088	-0.672
H16	-1.289	2.224	-1.878
H17	-0.369	0.039	-2.711
H18	-1.141	-0.827	-1.371
H19	-0.628	0.288	0.772
H20	1.281	1.005	2.262
H21	2.109	2.093	-0.487
H22	2.712	2.662	1.173
H23	3.089	-1.112	0.908
H24	2.476	-1.580	-0.713
H25	2.670	-2.818	0.565

0.393 eV higher:
atom	x (Å)	y (Å)	z (Å)
C1	-3.581	-1.015	0.393
C2	-3.240	0.014	-0.172
C3	-2.739	1.246	-0.799
C4	-1.581	1.256	-1.423
C5	-0.673	0.122	-1.701
O6	0.531	0.319	-0.928
C7	0.419	0.170	0.442
C8	1.303	1.080	1.198
C9	2.066	2.011	0.589
S10	0.764	-1.538	0.928
C11	2.413	-1.754	0.355
O12	0.716	-1.628	2.339
O13	-0.061	-2.409	0.151
H14	-3.925	-1.887	0.810
H15	-3.333	2.089	-0.668
H16	-1.279	2.248	-1.870
H17	-0.344	0.043	-2.720
H18	-1.111	-0.825	-1.376
H19	-0.599	0.277	0.781
H20	1.267	0.993	2.248
H21	2.091	2.108	-0.509
H22	2.730	2.631	1.191
H23	3.075	-1.126	0.896
H24	2.483	-1.617	-0.692
H25	2.701	-2.824	0.569

Br[C@H](CC1CC1)c1ccco1

0.262 eV higher:
atom	x (Å)	y (Å)	z (Å)
Br1	2.269	-2.160	-0.895
C2	0.804	-0.962	-0.630
C3	1.295	0.427	-0.491
C4	0.174	1.439	-0.426
C5	0.328	2.813	-0.991
C6	-0.551	1.818	-1.705
C7	-0.052	-1.425	0.532
C8	-1.252	-2.047	0.617
C9	-1.507	-2.222	2.047
C10	-0.479	-1.608	2.643
O11	0.410	-1.084	1.752
H12	0.174	-1.114	-1.540
H13	1.951	0.521	0.359
H14	1.898	0.678	-1.407
H15	-0.429	1.326	0.468
H16	-0.163	3.625	-0.497
H17	1.266	3.044	-1.464
H18	-1.607	1.995	-1.684
H19	-0.202	1.412	-2.631
H20	-1.807	-2.447	-0.225
H21	-2.350	-2.649	2.469
H22	-0.252	-1.487	3.668

Relaxed:
atom	x (Å)	y (Å)	z (Å)
Br1	2.304	-2.191	-0.877
C2	0.769	-0.970	-0.630
C3	1.290	0.455	-0.521
C4	0.152	1.439	-0.438
C5	0.335	2.815	-1.005
C6	-0.563	1.828	-1.701
C7	-0.036	-1.407	0.524
C8	-1.219	-2.068	0.617
C9	-1.500	-2.194	2.014
C10	-0.464	-1.602	2.657
O11	0.438	-1.111	1.765
H12	0.181	-1.101	-1.533
H13	1.936	0.534	0.354
H14	1.899	0.671	-1.399
H15	-0.459	1.365	0.452
H16	-0.127	3.644	-0.491
H17	1.286	3.039	-1.466
H18	-1.628	1.992	-1.659
H19	-0.204	1.396	-2.625
H20	-1.810	-2.422	-0.209
H21	-2.351	-2.664	2.474
H22	-0.229	-1.449	3.693

COC(=O)[C@H](NCO)C(=O)O

Relaxed:
atom	x (Å)	y (Å)	z (Å)
C1	-0.778	2.992	0.140
O2	-0.363	1.777	-0.502
C3	-0.173	0.749	0.320
O4	-0.357	0.777	1.510
C5	0.333	-0.469	-0.445
N6	0.462	-1.648	0.380
C7	-0.757	-2.402	0.524
O8	-1.905	-1.639	0.851
C9	1.707	-0.146	-1.001
O10	2.554	0.456	-0.398
O11	1.884	-0.653	-2.230
H12	-1.705	2.829	0.683
H13	-0.919	3.709	-0.660
H14	-0.008	3.326	0.829
H15	-0.350	-0.673	-1.267
H16	0.836	-1.383	1.283
H17	-0.996	-2.875	-0.426
H18	-0.570	-3.175	1.271
H19	-1.695	-1.101	1.620
H20	2.795	-0.454	-2.482

0.342 eV higher:
atom	x (Å)	y (Å)	z (Å)
C1	-0.773	3.006	0.160
O2	-0.366	1.758	-0.492
C3	-0.183	0.749	0.327
O4	-0.330	0.786	1.542
C5	0.344	-0.463	-0.433
N6	0.462	-1.684	0.403
C7	-0.772	-2.388	0.526
O8	-1.917	-1.671	0.834
C9	1.701	-0.114	-0.989
O10	2.591	0.468	-0.387
O11	1.884	-0.638	-2.191
H12	-1.727	2.851	0.641
H13	-0.918	3.674	-0.654
H14	-0.002	3.360	0.807
H15	-0.382	-0.673	-1.271
H16	0.838	-1.381	1.319
H17	-0.966	-2.900	-0.470
H18	-0.596	-3.207	1.298
H19	-1.692	-1.084	1.631
H20	2.775	-0.426	-2.512

FC1CC1

Relaxed:
atom	x (Å)	y (Å)	z (Å)
F1	1.004	0.261	1.604
C2	0.473	-0.409	0.535
C3	0.347	0.346	-0.738
C4	-0.881	0.002	0.086
H5	0.762	-1.448	0.534
H6	0.517	-0.178	-1.665
H7	0.671	1.374	-0.714
H8	-1.338	0.812	0.632
H9	-1.555	-0.760	-0.274

0.091 eV higher:
atom	x (Å)	y (Å)	z (Å)
F1	1.016	0.292	1.608
C2	0.498	-0.386	0.522
C3	0.353	0.328	-0.732
C4	-0.877	0.036	0.076
H5	0.717	-1.465	0.508
H6	0.540	-0.193	-1.683
H7	0.693	1.375	-0.738
H8	-1.315	0.822	0.679
H9	-1.538	-0.757	-0.273

O=C=C(Cc1ccc(C(F)(F)F)cc1)B(O)O

0.280 eV higher:
atom	x (Å)	y (Å)	z (Å)
O1	-4.216	-0.889	-1.181
C2	-3.090	-0.757	-1.424
C3	-1.811	-0.608	-1.706
C4	-1.154	0.754	-1.522
C5	-0.257	0.800	-0.310
C6	-0.805	0.747	0.972
C7	0.009	0.784	2.094
C8	1.389	0.873	1.940
C9	2.272	0.865	3.150
F10	3.347	1.426	2.944
F11	2.559	-0.386	3.548
F12	1.697	1.475	4.194
C13	1.950	0.921	0.670
C14	1.125	0.884	-0.448
B15	-1.038	-1.848	-2.186
O16	0.273	-1.654	-2.524
O17	-1.697	-3.045	-2.257
H18	-0.566	0.976	-2.412
H19	-1.917	1.527	-1.438
H20	-1.879	0.673	1.094
H21	-0.423	0.751	3.084
H22	3.021	0.992	0.555
H23	1.558	0.913	-1.438
H24	0.744	-2.438	-2.806
H25	-1.181	-3.785	-2.575

Relaxed:
atom	x (Å)	y (Å)	z (Å)
O1	-4.216	-0.889	-1.181
C2	-3.090	-0.757	-1.424
C3	-1.811	-0.608	-1.706
C4	-1.154	0.754	-1.522
C5	-0.257	0.800	-0.310
C6	-0.805	0.747	0.972
C7	0.009	0.784	2.094
C8	1.389	0.873	1.940
C9	2.272	0.865	3.150
F10	3.441	1.475	2.927
F11	2.559	-0.386	3.548
F12	1.697	1.475	4.194
C13	1.950	0.921	0.670
C14	1.125	0.884	-0.448
B15	-1.038	-1.848	-2.186
O16	0.273	-1.654	-2.524
O17	-1.697	-3.045	-2.257
H18	-0.566	0.976	-2.412
H19	-1.917	1.527	-1.438
H20	-1.879	0.673	1.094
H21	-0.423	0.751	3.084
H22	3.021	0.992	0.555
H23	1.558	0.913	-1.438
H24	0.744	-2.438	-2.806
H25	-1.181	-3.785	-2.575

C/[N+]([O-])=C/C1CCC1

Relaxed:
atom	x (Å)	y (Å)	z (Å)
C1	0.297	-0.547	-2.981
N2	0.281	-0.418	-1.520
O3	1.074	-1.208	-0.907
C4	-0.503	0.455	-0.942
C5	-0.552	0.629	0.527
C6	-0.823	-0.589	1.453
C7	0.144	0.042	2.479
C8	0.754	0.878	1.332
H9	-0.408	0.142	-3.433
H10	0.043	-1.576	-3.218
H11	1.309	-0.342	-3.312
H12	-1.113	1.042	-1.610
H13	-1.270	1.418	0.749
H14	-0.404	-1.493	1.020
H15	-1.855	-0.754	1.753
H16	0.808	-0.627	3.018
H17	-0.387	0.671	3.191
H18	1.017	1.914	1.533
H19	1.587	0.359	0.868

3.458 eV higher:
atom	x (Å)	y (Å)	z (Å)
C1	0.333	-0.667	-2.936
N2	0.268	-0.491	-1.531
O3	1.024	-1.297	-0.895
C4	-0.577	0.390	-1.019
C5	-0.641	0.719	0.442
C6	-0.869	-0.594	1.360
C7	0.128	-0.014	2.444
C8	0.689	0.926	1.379
H9	-0.265	0.247	-3.534
H10	0.042	-1.578	-3.224
H11	1.491	-0.339	-3.313
H12	-1.088	0.992	-1.614
H13	-1.373	1.340	0.763
H14	-0.479	-1.333	1.071
H15	-1.792	-0.713	1.601
H16	0.746	-0.681	2.982
H17	-0.484	0.700	3.189
H18	1.128	1.923	1.673
H19	1.600	0.422	0.964

COC(CCC(=O)O)(OC)c1cccs1

Relaxed:
atom	x (Å)	y (Å)	z (Å)
C1	-1.915	-1.282	1.689
O2	-0.550	-0.886	1.726
C3	-0.062	-0.355	0.520
C4	1.359	0.111	0.839
C5	2.055	0.766	-0.346
C6	2.530	-0.221	-1.377
O7	3.078	-1.266	-1.138
O8	2.331	0.219	-2.633
O9	-0.092	-1.305	-0.524
C10	0.433	-2.589	-0.202
C11	-0.914	0.792	0.033
C12	-1.222	1.934	0.721
C13	-2.046	2.818	-0.026
C14	-2.339	2.322	-1.266
S15	-1.626	0.790	-1.526
H16	-2.091	-1.833	2.608
H17	-2.573	-0.414	1.648
H18	-2.119	-1.922	0.830
H19	1.939	-0.738	1.199
H20	1.286	0.824	1.658
H21	2.952	1.279	0.005
H22	1.419	1.510	-0.821
H23	2.702	-0.457	-3.216
H24	1.486	-2.539	0.063
H25	0.325	-3.181	-1.104
H26	-0.129	-3.049	0.609
H27	-0.880	2.125	1.728
H28	-2.401	3.770	0.337
H29	-2.937	2.778	-2.036

2.452 eV higher:
atom	x (Å)	y (Å)	z (Å)
C1	-1.917	-1.308	1.677
O2	-0.591	-0.936	1.677
C3	-0.087	-0.345	0.489
C4	1.310	0.150	0.780
C5	2.072	0.767	-0.411
C6	2.533	-0.161	-1.420
O7	3.101	-1.242	-1.179
O8	2.283	0.309	-2.644
O9	-0.015	-1.332	-0.579
C10	0.468	-2.627	-0.166
C11	-0.992	0.865	-0.020
C12	-1.157	1.867	0.732
C13	-2.086	2.785	-0.095
C14	-2.414	2.314	-1.293
S15	-1.670	0.765	-1.555
H16	-1.957	-1.827	2.558
H17	-2.547	-0.374	1.664
H18	-2.088	-1.949	0.906
H19	2.031	-0.781	1.234
H20	1.270	0.783	1.670
H21	2.961	1.241	-0.052
H22	1.435	1.509	-0.833
H23	2.718	-0.438	-3.249
H24	1.463	-2.555	0.059
H25	0.312	-3.167	-1.106
H26	-0.162	-3.059	0.549
H27	-0.834	2.138	1.721
H28	-2.443	3.740	0.380
H29	-2.910	2.724	-2.031